Computed bond lengths and angles (isolated molecules, atoms numbered as in the SMILES, hydrogens last)

**C#CCN[C@@H]1[C@@H]2[C@@H](O)C[C@@H]2[C@@](/C=N/O)(C(C)=O)C[C@]1(C)CCO**

bond	length (Å)
C1#C2	1.206
C2-C3	1.469
C3-N4	1.467
N4-C5	1.471
C5-C6	1.523
C6-C7	1.550
C7-O8	1.414
C7-C9	1.543
C9-C10	1.556
C10-C11	1.544
C11-C12	1.505
C12=N13	1.272
N13-O14	1.403
C11-C15	1.556
C15-C16	1.508
C15=O17	1.208
C11-C18	1.551
C18-C19	1.539
C19-C20	1.532
C19-C21	1.544
C21-C22	1.526
C22-O23	1.411
C19-C5	1.542
C10-C6	1.560

angle	value (degrees)
C1-C2-C3	177.6
C2-C3-N4	114.0
C3-N4-C5	114.6
N4-C5-C6	110.7
N4-C5-C19	111.9
C6-C5-C19	114.3
C5-C6-C7	119.8
C5-C6-C10	118.0
C7-C6-C10	90.1
C6-C7-O8	115.4
C6-C7-C9	90.1
O8-C7-C9	116.7
C7-C9-C10	90.5
C9-C10-C11	120.2

**C#CCN[C@@H]1[C@@H]2[C@H](O)C[C@@H]2[C@@](/C=N\O)(C(C)=O)C[C@]1(C)CCO**

bond	length (Å)
C1#C2	1.204
C2-C3	1.461
C3-N4	1.463
N4-C5	1.470
C5-C6	1.537
C6-C7	1.549
C7-O8	1.420
C7-C9	1.543
C9-C10	1.550
C10-C11	1.529
C11-C12	1.512
C12=N13	1.276
N13-O14	1.402
C11-C15	1.536
C15-C16	1.506
C15=O17	1.211
C11-C18	1.543
C18-C19	1.543
C19-C20	1.534
C19-C21	1.554
C21-C22	1.527
C22-O23	1.410
C19-C5	1.567
C10-C6	1.553

angle	value (degrees)
C1-C2-C3	178.6
C2-C3-N4	110.5
C3-N4-C5	112.9
N4-C5-C6	111.0
N4-C5-C19	112.1
C6-C5-C19	117.4
C5-C6-C7	120.9
C5-C6-C10	119.3
C7-C6-C10	89.9
C6-C7-O8	113.2
C6-C7-C9	90.1
O8-C7-C9	115.5
C7-C9-C10	90.3
C9-C10-C11	116.2

**C#CCN[C@@H]1[C@@H]2[C@H](O)C[C@@H]2[C@](/C=N/O)(C(C)=O)C[C@]1(C)CCO**

bond	length (Å)
C1#C2	1.205
C2-C3	1.462
C3-N4	1.467
N4-C5	1.475
C5-C6	1.542
C6-C7	1.557
C7-O8	1.393
C7-C9	1.542
C9-C10	1.547
C10-C11	1.542
C11-C12	1.514
C12=N13	1.272
N13-O14	1.401
C11-C15	1.543
C15-C16	1.508
C15=O17	1.208
C11-C18	1.532
C18-C19	1.536
C19-C20	1.532
C19-C21	1.537
C21-C22	1.524
C22-O23	1.421
C19-C5	1.552
C10-C6	1.556

angle	value (degrees)
C1-C2-C3	178.2
C2-C3-N4	109.8
C3-N4-C5	114.4
N4-C5-C6	113.1
N4-C5-C19	113.8
C6-C5-C19	109.2
C5-C6-C7	116.7
C5-C6-C10	115.3
C7-C6-C10	86.3
C6-C7-O8	121.0
C6-C7-C9	88.8
O8-C7-C9	120.2
C7-C9-C10	87.2
C9-C10-C11	120.8